## Computed enthalpies of isomers (isolated molecules, 298.15 K)

### C12H15NO (±1 kJ/mol)

| isomer | enthalpy above the lowest of these (kJ/mol) |
| --- | --- |
| C=C(C)/C=C/OCc1ccc(N)cc1 | 0.0 |
| C=C(C)/C=C\OCc1ccc(N)cc1 | 8.3 |

### C17H24N2OS (±4 kJ/mol)

| isomer | enthalpy above the lowest of these (kJ/mol) |
| --- | --- |
| CCN1CC[C@H](NC(=O)c2cccc3c2CCCCS3)C1 | 0.0 |
| CN(C)[C@H]1CC[C@@H]2[C@H]3CCCO[C@]32[C@@H]1Sc1cccnc1 | 186.8 |
| CC[C@]12CCSC[C@H]1NCCC[C@@H](C#Cc1ccon1)C2 | 339.0 |

### C17H25N3O2S (±1.4 kJ/mol)

| isomer | enthalpy above the lowest of these (kJ/mol) |
| --- | --- |
| COC(=O)[C@H]1SC[C@H](CCCc2cnncn2)C[C@H]2CCC[C@@H]21 | 0.0 |
| COC(=O)[C@H]1SC[C@H](CCCc2cnncn2)C[C@@H]2CCC[C@H]21 | 8.2 |
| COC(=O)[C@H]1SC[C@H](CCCc2cnncn2)C[C@@H]2CCC[C@@H]21 | 8.5 |
| COC(=O)[C@H]1SC[C@H](CCCc2cnncn2)C[C@H]2CCC[C@H]21 | 14.0 |

### C20H35NO (±1.3 kJ/mol)

| isomer | enthalpy above the lowest of these (kJ/mol) |
| --- | --- |
| C1CCC(CO[C@]23CCC[C@H](C[C@@H]4CCCNC4)[C@H]2C3)CC1 | 0.0 |
| C1CCC(CO[C@]23CCC[C@H](C[C@H]4CCCNC4)[C@H]2C3)CC1 | 14.2 |
| C1CCC(CO[C@]23CCC[C@H](C[C@H]4CCCNC4)[C@@H]2C3)CC1 | 143.1 |

### C8H7NO (±0.8 kJ/mol)

| isomer | enthalpy above the lowest of these (kJ/mol) |
| --- | --- |
| C#CCC(=O)/C=C/CC#N | 0.0 |
| C#CCC(=O)/C=C\CC#N | 5.8 |

### C19H26N2OS (±1.4 kJ/mol)

| isomer | enthalpy above the lowest of these (kJ/mol) |
| --- | --- |
| O=C(N[C@H]1CCCCc2ccccc2C1)[C@H]1C[C@H]2NCS[C@H]2C1 | 0.0 |
| O=C(N[C@H]1CCCCc2ccccc2C1)[C@H]1C[C@H]2SCN[C@H]2C1 | 0.1 |
| O=C(N[C@H]1CCCCc2ccccc2C1)[C@@H]1C[C@H]2NCS[C@@H]2C1 | 42.2 |
| O=C(N[C@H]1CCCCc2ccccc2C1)[C@H]1C[C@@H]2NCS[C@H]2C1 | 46.5 |